## Geometry (calculated, isolated molecules, Å, at the energy minimum)

### O[C@H](c1ncc[nH]1)[C@H]1OCO[C@@H]2CCNC[C@@H]12, C11H17N3O3

Rotational constants (GHz): 1.079, 0.291, 0.244

34
O[C@H](c1ncc[nH]1)[C@H]1OCO[C@@H]2CCNC[C@@H]12 C11H17N3O3
C 0.0404 1.9821 -1.1901
C 0.1970 0.2403 0.7562
H 2.1160 -2.4332 0.6813
H -0.8745 1.5703 -1.6133
H 1.7656 1.3368 -0.1066
C -1.7457 -0.8697 1.8996
C 1.4332 -1.7311 0.2128
H -1.2558 -1.0813 -0.1594
C 1.2670 -0.1735 -1.4839
H -2.8980 0.6285 0.7494
O -2.0927 0.7509 0.2247
O 1.0633 -0.8131 1.2222
H 0.5443 -2.2544 -0.1627
C 0.8381 0.8843 -0.4764
H 2.2781 -0.3115 -3.3687
O 2.1063 -1.1327 -0.8437
H -0.2644 2.7538 -0.4852
H 1.8293 2.0904 -4.0138
N -2.9921 -0.7016 2.2794
N 0.7989 2.5929 -2.2760
N -1.0435 -1.5965 2.7996
C -1.2316 -0.2978 0.6069
C 1.2405 1.5953 -3.2429
H 0.3792 -0.6911 -1.8784
C 2.0406 0.4493 -2.6237
H -4.0223 -1.3714 4.0382
H 0.3466 1.1969 -3.7303
H 1.6071 3.0730 -1.8975
H 0.1756 0.9692 1.5677
H 2.9847 0.8280 -2.2244
H -0.0526 -1.7557 2.7309
H -1.5824 -2.4717 4.6872
C -3.0978 -1.3493 3.4900
C -1.8988 -1.9062 3.8311

### O[C@H](c1ncc[nH]1)N1CNC[C@@H]2CCCC[C@H]21, C12H20N4O

Rotational constants (GHz): 0.692, 0.380, 0.316

37
O[C@H](c1ncc[nH]1)N1CNC[C@@H]2CCCC[C@H]21 C12H20N4O
C -1.3856 -1.4237 2.0761
N 2.2723 -0.3293 -1.6430
C 2.3904 -1.1176 -2.7666
C -0.2138 0.0519 0.4129
H 2.2065 2.2846 1.0319
H -1.4685 -2.1980 -0.5936
H -1.7043 -1.5054 3.1177
C -2.1414 -1.3834 -0.3099
N 1.2722 1.2780 2.5815
H -2.1053 0.7750 -0.2893
C 1.3870 0.5875 -1.9602
H 0.2491 1.0288 -3.6582
C 0.9248 1.7021 -1.0660
O -0.1224 2.3571 -1.7652
H 1.7607 2.3964 -0.9382
H -3.3265 -0.8152 1.3888
H 0.6916 2.0803 2.7973
C -2.5765 -1.5712 1.1379
H 1.1898 -0.7876 2.6919
H -3.0495 -2.5451 1.2717
C -0.6692 -0.0942 1.8690
H -0.6776 -2.2397 1.8970
H 0.4686 -0.7829 0.1855
C -1.4232 -0.0520 -0.5103
H 0.1689 0.0480 3.8564
C 1.5698 -0.6615 -3.7601
N 0.9351 0.4347 -3.2285
H -1.1260 0.0513 -1.5514
C 1.6661 1.3541 1.2003
C 0.5088 0.0595 2.8200
H -3.0031 -1.4392 -0.9767
H 2.3428 0.5169 0.9946
H -1.3758 0.7222 2.0668
H 3.0552 -1.9624 -2.7922
N 0.5185 1.3242 0.2706
H 1.3870 -1.0029 -4.7617
H -0.5964 2.8586 -1.0966

### O[C@H](c1ncc[nH]1)c1csc2cnccc12, C11H9N3OS

Rotational constants (GHz): 0.839, 0.355, 0.286

25
O[C@H](c1ncc[nH]1)c1csc2cnccc12 C11H9N3OS
H -1.0296 0.9490 3.7987
C -1.0128 -0.0863 -0.7865
H -0.3245 1.9112 -0.9480
N -2.1203 -0.7093 3.2479
N 2.2650 0.8514 -2.0848
N 1.8794 0.0986 -0.0467
C -1.3022 -0.1579 0.6185
H 0.5301 1.1389 -3.2003
C -2.1424 -1.2418 0.9260
C -1.6394 -1.0725 -1.4790
H 1.3679 -0.1981 0.7662
H 3.8955 -0.4106 0.4989
S -2.5807 -2.1267 -0.4927
C -0.1078 0.9378 -1.4090
H -1.5939 -1.2213 -2.5449
C -1.3245 0.3394 2.9553
H -0.2638 1.5274 1.5244
C -0.8913 0.6601 1.6832
C 1.3461 0.6200 -1.1785
C 3.4550 0.4566 -1.5124
H 4.3872 0.5314 -2.0423
C -2.5236 -1.4805 2.2482
H -3.1677 -2.3133 2.5015
O -0.3384 1.0091 -2.7940
C 3.2369 -0.0127 -0.2500

### O[C@H](c1nccc2ccnnc12)[C@H]1CC[C@H]2SCC[C@H]2N1, C15H18N4OS

Rotational constants (GHz): 0.571, 0.174, 0.163

39
O[C@H](c1nccc2ccnnc12)[C@H]1CC[C@H]2SCC[C@H]2N1 C15H18N4OS
N -1.2451 0.3811 -2.6523
N 0.2302 -0.0346 1.0487
C 0.0526 1.0558 1.9985
C -2.0976 -0.8275 1.3675
H 3.4089 -1.8303 -2.3470
C 1.3023 1.2023 2.8516
H -1.7679 -1.7182 1.9039
H 0.5640 -0.8577 1.5415
H -3.0137 -1.0803 0.8298
H 1.2435 2.1346 3.4139
H 1.8758 0.2441 4.7288
C -2.3697 0.3133 2.3397
C -1.0962 0.8405 2.9938
H -0.9619 2.4858 -5.0910
H 3.1037 -0.0704 -4.0666
C 2.4667 -1.3115 -2.4518
C 1.0316 0.2773 -3.5042
C 0.3203 -1.1128 -1.6278
H -0.1427 1.9672 1.4253
N 1.4918 -1.6929 -1.5780
H -1.3597 0.4420 -0.1980
H 1.7501 -0.8692 3.3676
H -3.0845 0.0085 3.1053
H 0.6880 -2.8062 -0.2021
C -0.6995 -1.5503 -0.6011
H 2.1999 1.2226 2.2339
S -0.4261 -0.3074 4.2516
C 0.6763 1.2606 -4.4409
H 1.3892 1.6298 -5.1650
H -2.8276 1.1458 1.7960
N -1.5565 1.2874 -3.5336
C 2.2984 -0.3458 -3.4005
O -0.2217 -2.6738 0.1035
C 0.0188 -0.1174 -2.6111
C -0.6109 1.7284 -4.4057
H -1.3129 1.7876 3.4906
H -1.6252 -1.8129 -1.1192
C 1.3182 0.0212 3.8229
C -1.0108 -0.4165 0.3817

### O[C@H](c1nccc2ccnnc12)[C@H]1CC[C@@H]2SCC[C@@H]2N1, C15H18N4OS

Rotational constants (GHz): 0.609, 0.153, 0.139

39
O[C@H](c1nccc2ccnnc12)[C@H]1CC[C@@H]2SCC[C@@H]2N1 C15H18N4OS
H -1.5524 -0.9122 -1.3709
H 2.6391 -0.5811 -3.0510
N -2.1952 1.7446 0.4135
O -1.6198 0.9885 -2.0863
H 2.6269 -1.4531 1.1054
C 2.9756 1.2214 -1.9637
H -1.7546 1.8432 -1.6580
C -2.0262 0.4598 0.2100
N -2.3294 -1.8327 0.8298
C 2.2461 -0.7480 0.3660
H 4.8893 0.8256 -2.8999
C 4.4742 0.9590 -1.9026
H 0.2792 -0.5996 1.2230
H -4.1348 -0.8439 4.0855
H 2.7198 1.8628 -2.8081
H 2.5282 0.2485 0.7136
H 0.4708 1.1596 -0.4858
H -3.8129 1.6919 3.3808
H 5.0231 1.7500 -1.3986
C 2.3167 -0.1558 -2.0969
N -2.7604 -2.7481 1.6455
C -3.3185 1.3130 2.4975
H -2.9344 3.2319 1.6486
H 2.6409 1.7167 -1.0517
N 0.8646 -0.2189 -2.0749
C -3.1678 -0.0786 2.2973
C -3.3915 -2.3837 2.7965
H 0.4146 -1.8475 -0.0148
C 0.2370 0.1305 -0.8103
C 0.7273 -0.8371 0.2564
C -3.6221 -1.0858 3.1650
C -2.8321 2.1609 1.5437
H -3.7089 -3.2160 3.4069
C -2.5126 -0.5176 1.1315
C 2.9127 -1.0162 -0.9801
H 2.8109 -2.0696 -1.2390
H 0.4677 0.3517 -2.8105
C -1.2771 0.0890 -1.0475
S 4.6860 -0.6028 -0.9660

### O[C@H](c1nccc2ccnnc12)[C@@H]1CC[C@H]2SCC[C@@H]2N1, C15H18N4OS

Rotational constants (GHz): 0.486, 0.184, 0.155

39
O[C@H](c1nccc2ccnnc12)[C@@H]1CC[C@H]2SCC[C@@H]2N1 C15H18N4OS
C -2.2440 0.6236 -3.4960
H 0.0046 -2.0616 2.3017
N -1.3578 -1.3638 -2.4674
C 2.1487 1.7446 1.1570
S 3.8381 0.2111 2.6354
N -2.3706 0.8501 0.1878
H 1.4317 2.1207 1.8911
C 2.1304 -1.9464 1.9646
H 2.5405 -0.0762 0.1091
H -3.3584 3.0918 -2.7804
H 0.9292 -1.7507 -0.5820
N -2.8951 2.0221 0.3971
H 2.3651 -2.4943 2.8776
C -2.4988 1.1778 -2.2190
C -1.5686 -0.8684 -1.2740
H -0.1677 0.3578 1.1065
C -3.2319 2.8065 -0.6624
C 3.5672 1.7889 1.7289
C -1.6887 -0.6211 -3.5626
H -2.4872 1.1741 -4.3936
C 2.2130 -0.4474 2.1776
N 0.5063 -0.0021 0.4355
H 2.8634 -2.2406 1.2090
C -2.1583 0.4197 -1.0844
O -1.2919 -3.1018 -0.4518
H -1.4813 -1.0860 -4.5161
H -1.7882 -1.5360 0.7409
C 0.7117 -2.2757 1.4929
C -1.1451 -1.7405 -0.1153
H 3.7130 2.6231 2.4097
H 2.0629 2.3525 0.2573
C -3.0655 2.4381 -1.9707
C 0.3106 -1.4459 0.2708
H 4.3077 1.8539 0.9347
C 1.8557 0.2822 0.8871
H -1.1505 -3.1507 -1.4060
H 0.6170 -3.3338 1.2535
H 1.4871 -0.1569 2.9440
H -3.6545 3.7616 -0.3881